Computed dissociation curves (gas phase, molecules kept rigid in the shapes that they have in contact, zero with the same shapes far apart, ±0.4 kJ/mol)

O=C=CCCCl and CC(=O)O, C···O:

distance (Å): energy (kJ/mol)
2.69: -14
2.89: -21
3.09: -23
3.29: -22
3.49: -20
3.79: -16
4.09: -13
4.59: -9
5.09: -6
6.09: -3
7.09: -2
9.09: -1

FC=C=CS and CF, S···C:

3.42: -6
3.62: -11
3.82: -12
4.02: -11
4.22: -10
4.52: -8
4.82: -6
5.32: -4
5.82: -3
6.82: -1
7.82: -1
9.82: 0

[SH-] and c1ccncc1, S···C:

3.15: -39
3.35: -48
3.55: -50
3.75: -49
3.95: -46
4.25: -40
4.55: -35
5.05: -27
5.55: -21
6.55: -13
7.55: -9
9.55: -5

C1=NNCC1 and c1ccsc1, N···S:

3.22: -11
3.42: -17
3.62: -19
3.82: -18
4.02: -16
4.32: -13
4.62: -10
5.12: -6
5.62: -4
6.62: -2
7.62: -1
9.62: 0

NCC#[N+][O-] and CF, N···C:

3.02: -12
3.22: -20
3.42: -22
3.62: -21
3.82: -19
4.12: -15
4.42: -12
4.92: -8
5.42: -5
6.42: -3
7.42: -1
9.42: -1

C/C=C/CC#N and Oc1ccccc1, N···H:

1.74: -23
1.94: -35
2.14: -37
2.34: -36
2.54: -32
2.84: -27
3.14: -22
3.64: -15
4.14: -11
5.14: -5
6.14: -3
8.14: -1